Heats of reaction (computed, isolated molecules, 298.15 K, ±0.8 kcal/mol)

reaction: type; reaction enthalpy (kcal/mol)
CP(C)c1cnc2c(c1)CCCCN2 + O[N+](=O)[O-] ⇌ CP(C)c1cc2c(nc1[N+](=O)[O-])NCCCC2 + O: nitration of the aromatic ring with nitric acid; -28.3
CP(C)c1cnc2c(c1)CCCCN2 + ClCl ⇌ CP(C)c1cnc2c(c1)CCC(Cl)CN2 + Cl: chlorination of a saturated carbon; -31.0
CP(C)c1cnc2c(c1)CCCCN2 + ClCl ⇌ CP(C)c1cnc2c(c1Cl)CCCCN2 + Cl: chlorination of the aromatic ring; -28.5
CP(C)c1cnc2c(c1)CCCCN2 + ClCl ⇌ CP(C)c1cc2c(nc1Cl)NCCCC2 + Cl: chlorination of the aromatic ring; -30.8
CP(C)c1cnc2c(c1)CCCCN2 + O[N+](=O)[O-] ⇌ CP(C)c1cnc2c(c1[N+](=O)[O-])CCCCN2 + O: nitration of the aromatic ring with nitric acid; -25.9
CP(C)c1cnc2c(c1)CCCCN2 + ClCl ⇌ CP(C)c1cnc2c(c1)C(Cl)CCCN2 + Cl: chlorination of a saturated carbon; -29.0